Tautomeric equilibria, computed (gas phase, 298.15 K, machine-learned potential, ±0.4 kcal/mol):

tautomer A,tautomer B,ΔH (A to B) (kcal/mol),ΔG (A to B) (kcal/mol),B at equilibrium (%)
NC(=O)C1=CC(F)C1,N=C(O)C1=CC(F)C1,9.9,10.6,<1
NC1=CC([N+](=O)[O-])C1,N=C1CC([N+](=O)[O-])C1,-2.2,-2.2,98
NC1=CC([N+](=O)[O-])C1,N=C1CC(=[N+]([O-])O)C1,12.3,12.0,<1
NC1=CC([N+](=O)[O-])C1,NC1=CC(=[N+]([O-])O)C1,13.1,12.8,<1
NCC1C=C(O)C1,NCC1CC(=O)C1,-14.8,-15.0,>99
O=CC1C=C(CCl)C1,OC=C1C=C(CCl)C1,7.5,7.6,<1